## Bond lengths and angles of C[C@@H](CO)[C@@](S)(CO)N1CC[C@H](N(C)C)C1, computed (gas phase, atoms numbered as in the SMILES, hydrogens last)

bond: length (Å)
- C1-C2: 1.531
- C2-C3: 1.531
- C3-O4: 1.420
- C2-C5: 1.553
- C5-S6: 1.865
- C5-C7: 1.532
- C7-O8: 1.413
- C5-N9: 1.451
- N9-C10: 1.465
- C10-C11: 1.523
- C11-C12: 1.540
- C12-N13: 1.461
- N13-C14: 1.452
- N13-C15: 1.451
- C12-C16: 1.544
- C16-N9: 1.464
- C1-H17: 1.089
- C1-H18: 1.087
- C1-H19: 1.090
- C2-H20: 1.094
- C3-H21: 1.087
- C3-H22: 1.094
- O4-H23: 0.958
- S6-H24: 1.338
- C7-H25: 1.087
- C7-H26: 1.094
- O8-H27: 0.964
- C10-H28: 1.087
- C10-H29: 1.098
- C11-H30: 1.087
- C11-H31: 1.088
- C12-H32: 1.089
- C14-H33: 1.088
- C14-H34: 1.101
- C14-H35: 1.089
- C15-H36: 1.101
- C15-H37: 1.089
- C15-H38: 1.089
- C16-H39: 1.090
- C16-H40: 1.098

angle: value (degrees)
- C1-C2-C3: 108.9
- C1-C2-C5: 114.0
- C3-C2-C5: 112.7
- C2-C3-O4: 111.5
- C2-C5-S6: 104.9
- C2-C5-C7: 113.2
- C2-C5-N9: 110.0
- S6-C5-C7: 107.2
- S6-C5-N9: 113.6
- C7-C5-N9: 108.0
- C5-C7-O8: 111.8
- C5-N9-C10: 116.7
- C5-N9-C16: 117.0
- C10-N9-C16: 103.9